Geometry of C=C(C)[C@@H]1C(=O)N[C@@H]1CCl, C7H10ClNO (calculated, isolated molecules, Å, at the energy minimum)

Rotational constants (GHz): 1.516, 0.808, 0.604

20
C=C(C)[C@@H]1C(=O)N[C@@H]1CCl
C 1.6086 -0.4073 -1.3535
C 0.6124 -0.8945 -0.6111
C 0.7518 -2.1450 0.2072
C -0.7336 -0.2405 -0.5628
C -0.9756 1.0319 -1.3990
O -0.8824 1.3278 -2.5598
N -1.3542 1.7339 -0.2889
C -1.0930 0.6666 0.6694
C 0.0339 0.9704 1.6236
Cl -0.4252 2.3439 2.6718
H 2.5704 -0.9013 -1.3738
H 1.4764 0.4674 -1.9741
H 0.0666 -2.9132 -0.1558
H 0.5008 -1.9689 1.2549
H 1.7656 -2.5362 0.1597
H -1.5213 -0.9753 -0.7382
H -1.5983 2.7013 -0.1544
H -1.9807 0.3502 1.2166
H 0.9342 1.2587 1.0896
H 0.2437 0.1299 2.2787